Bonds broken and formed (calculated, gas phase, 298.15 K, bond dissociation enthalpies in kJ/mol, ±2 kJ/mol)

c1cnc2ocnc2c1 + chlorine (ClCl) -> hydrogen chloride (Cl) + Clc1ccnc2ocnc12; broken H-C in c1cnc2ocnc2c1 478.0, Cl-Cl in chlorine (ClCl) 242.0; formed H-Cl in hydrogen chloride (Cl) 431.1, C-Cl in Clc1ccnc2ocnc12 404.4; ΔH 720.0 - 835.5 = -115.5 kJ/mol

CC(=O)CC(=O)CN + hydrogen sulfide (S) -> NS + acetylacetone (CC(=O)CC(C)=O); broken N-C in CC(=O)CC(=O)CN 337.8, S-H in hydrogen sulfide (S) 380.5; formed N-S in NS 278.6, C-H in acetylacetone (CC(=O)CC(C)=O) 403.2; ΔH 718.3 - 681.8 = 36.5 kJ/mol

C#Cc1coc(C)n1 + hydrogen peroxide (OO) -> C#Cc1coc(CO)n1 + water (O); broken C-H in C#Cc1coc(C)n1 380.5, O-O in hydrogen peroxide (OO) 209.5; formed C-O in C#Cc1coc(CO)n1 340.1, H-O in water (O) 496.4; ΔH 590.0 - 836.5 = -246.5 kJ/mol